Geometry, computed (isolated molecules, Å, at the energy minimum)

N#CCO[C@@]1(/N=N/[C@@H]2CC[C@H]3CCNC[C@H]32)CCc2[nH]cnc21, C16H22N6O:

45
C16H22N6O
H -1.9634 0.6417 2.2838
C 2.1730 0.8602 1.1031
C -3.9722 -1.3627 -2.0854
C 0.5728 -1.9921 2.1917
C -2.7719 0.6947 -1.8091
N 5.0150 0.7680 -0.9919
C 4.2151 -0.0917 -1.7050
H -3.1719 1.4079 1.2670
C 1.7954 -1.4731 1.5621
H 5.9494 1.0393 -1.2362
N 0.8606 1.3380 0.6134
C 4.2670 1.1896 0.0726
N -0.3606 -2.4506 2.6967
C -2.1935 -1.2426 -0.2938
H 2.4392 2.9559 1.4517
H -2.2650 -2.6231 -1.9389
C 2.9191 2.0360 1.7777
C -2.9665 -2.1428 -1.2541
C -1.3338 0.9434 0.2302
C 4.3992 2.0259 1.2966
H 2.6186 -2.1419 1.8188
N -0.0383 0.5016 0.7516
H 4.7601 3.0360 1.1087
H 1.6687 -1.4853 0.4810
H -4.4244 -2.0143 -2.8324
H 4.5554 -0.5616 -2.6114
H 2.8259 1.9534 2.8575
O 2.0932 -0.1800 2.0572
H -3.9152 0.1845 -3.4101
H -1.2697 2.0008 -0.0385
H -4.0510 -0.6613 0.6832
H -2.3543 1.5455 -2.3482
N -3.2819 -0.2743 -2.7699
H -3.5709 1.0780 -1.1532
C -2.9914 -0.7498 0.9262
C -1.6868 0.0453 -0.9580
H -4.7816 -0.9874 -1.4403
H -0.8169 -0.1417 -1.5908
H -2.9020 -1.4550 1.7500
H -3.4738 -2.9323 -0.6956
H 5.0610 1.5636 2.0299
C -2.4070 0.6328 1.2891
H -1.3275 -1.7911 0.0793
N 3.0282 -0.2479 -1.1636
C 3.0746 0.5604 -0.0528

Rotational constants (GHz): 0.473, 0.161, 0.146

CC(=O)OCOC(=O)[C@@H](N)S, C5H9NO4S:

20
C5H9NO4S
N 0.2601 2.4107 2.0790
H -3.1724 -1.1525 -0.8573
C 1.1109 1.9352 1.0297
O 0.9093 0.1089 -0.4532
H 0.5336 3.3391 2.3679
O -0.8019 -0.9009 -2.8204
S 2.9285 2.1520 1.2618
O -0.6061 -1.6295 -0.6930
H -3.2740 -1.5623 -2.5886
H 0.9082 2.4554 0.0969
O 0.7043 -0.3090 1.7579
H 1.1743 -1.4275 -1.7065
H -2.8122 -2.7898 -1.3794
H 1.2346 -1.8615 0.0542
H 0.3214 1.7906 2.8769
H 2.9980 1.3685 2.3458
C -1.3033 -1.3655 -1.8353
C 0.7545 -1.2747 -0.7197
C 0.8727 0.4551 0.8462
C -2.7404 -1.7424 -1.6630

Rotational constants (GHz): 2.121, 0.425, 0.407